Calculated bond lengths and angles (isolated molecules, atoms numbered as in the SMILES, hydrogens last)

CP(C)C[C@](O)(Br)C#N

bond	length (Å)
C1-P2	1.833
P2-C3	1.830
P2-C4	1.857
C4-C5	1.526
C5-O6	1.372
C5-Br7	2.001
C5-C8	1.467
C8#N9	1.156
C1-H10	1.089
C1-H11	1.089
C1-H12	1.090
C3-H13	1.090
C3-H14	1.090
C3-H15	1.087
C4-H16	1.093
C4-H17	1.090
O6-H18	0.970

angle	value (degrees)
C1-P2-C3	99.8
C1-P2-C4	98.4
C3-P2-C4	101.9
P2-C4-C5	111.8
C4-C5-O6	113.4
C4-C5-Br7	108.3
C4-C5-C8	111.2
O6-C5-Br7	110.3
O6-C5-C8	108.2
Br7-C5-C8	105.1
C5-C8-N9	176.5

CP(C)C[C@](O)(C#N)c1ccncc1

bond	length (Å)
C1-P2	1.832
P2-C3	1.831
P2-C4	1.855
C4-C5	1.541
C5-O6	1.407
C5-C7	1.486
C7#N8	1.156
C5-C9	1.517
C9:C10	1.388
C10:C11	1.391
C11:N12	1.334
N12:C13	1.335
C13:C14	1.389
C14:C9	1.390
C1-H15	1.091
C1-H16	1.089
C1-H17	1.089
C3-H18	1.091
C3-H19	1.088
C3-H20	1.089
C4-H21	1.092
C4-H22	1.092
O6-H23	0.967
C10-H24	1.079
C11-H25	1.082
C13-H26	1.082
C14-H27	1.082

angle	value (degrees)
C1-P2-C3	100.0
C1-P2-C4	98.4
C3-P2-C4	101.3
P2-C4-C5	112.7
C4-C5-O6	110.8
C4-C5-C7	109.0
C4-C5-C9	109.6
O6-C5-C7	109.8
O6-C5-C9	108.3
C7-C5-C9	109.4
C5-C7-N8	177.6
C5-C9-C10	120.5
C5-C9-C14	121.1
C10-C9-C14	118.3